Distorted molecules: calculated positions (Å) and forces (kJ/mol/Å, ±0.9); atoms in the order of the SMILES, hydrogens last

# F/N=C/C=C/c1ccco1

Energy above the relaxed shape: 15.1 kJ/mol

atom	x (Å)	y (Å)	z (Å)	Fx (kJ/mol/Å)	Fy (kJ/mol/Å)	Fz (kJ/mol/Å)
F1	-0.908	1.184	-4.842	0.3	0.2	0.4
N2	-0.692	1.571	-3.504	-0.7	1.0	-0.7
C3	-0.519	0.512	-2.806	0.4	-2.1	0.5
C4	-0.279	0.647	-1.389	0.9	-1.4	0.9
C5	-0.085	-0.434	-0.611	-0.5	1.3	-1.0
C6	0.161	-0.391	0.804	0.2	6.1	2.9
C7	0.374	-1.380	1.719	-6.7	365.9	72.1
C8	0.561	-0.732	2.977	-1.0	3.5	-3.6
C9	0.447	0.596	2.732	-0.6	2.2	-1.4
O10	0.204	0.826	1.416	0.2	0.6	1.6
H11	-0.553	-0.467	-3.274	0.1	1.0	0.9
H12	-0.257	1.645	-0.973	-0.1	-0.1	-0.4
H13	-0.109	-1.424	-1.047	-0.1	-0.6	-0.5
H14	0.393	-2.351	1.528	7.4	-377.8	-72.7
H15	0.752	-1.189	3.931	0.2	-0.7	0.4
H16	0.509	1.468	3.355	0.3	1.0	0.6

# OB(O)[C@H]1CC[C@H](O)CC1

Energy above the relaxed shape: 23.4 kJ/mol

atom	x (Å)	y (Å)	z (Å)	Fx (kJ/mol/Å)	Fy (kJ/mol/Å)	Fz (kJ/mol/Å)
O1	-0.747	2.346	-1.502	-7.4	-53.3	40.0
B2	-0.600	0.997	-1.689	15.4	64.9	-71.0
O3	-0.064	0.586	-2.896	-40.4	297.2	72.7
C4	-1.094	0.022	-0.575	19.4	-133.2	51.2
C5	-0.267	-1.297	-0.499	-28.3	-17.1	-178.6
C6	1.147	-1.043	0.004	24.6	-50.1	-71.1
C7	1.126	-0.382	1.357	-19.9	35.6	54.8
O8	0.551	-1.255	2.333	35.7	-52.0	7.1
C9	0.273	0.899	1.344	81.7	-66.9	-29.6
C10	-1.125	0.603	0.825	-55.6	183.5	4.5
H11	-0.441	2.869	-2.234	14.0	13.9	-41.4
H12	-0.002	-0.319	-2.965	23.3	-286.4	-24.1
H13	-2.127	-0.257	-0.827	8.3	2.8	-14.8
H14	-0.285	-1.799	-1.521	34.5	50.0	100.5
H15	-0.742	-2.018	0.135	-43.8	-23.6	52.0
H16	1.630	-0.373	-0.711	26.0	3.3	4.7
H17	1.753	-1.983	0.030	-45.4	61.1	1.9
H18	2.141	-0.128	1.664	12.5	3.6	-0.2
H19	1.089	-2.066	2.366	-37.8	57.7	-2.6
H20	0.253	1.314	2.344	-6.6	3.4	22.3
H21	0.821	1.621	0.707	-49.9	-21.5	14.8
H22	-1.676	-0.048	1.509	21.3	2.0	-5.3
H23	-1.661	1.585	0.787	18.4	-74.7	12.1